**Computed enthalpies of isomers (gas phase, 298.15 K, ±0.2 kcal/mol)**

C4H8OSi:

isomer               enthalpy above the lowest of these (kcal/mol)
C=CC(=O)C[SiH3]      0.0
[SiH3][C@@H]1C=COC1  9.7

C6H12N2O3:

isomer                 enthalpy above the lowest of these (kcal/mol)
CC(=O)OC/C(=N\O)N(C)C  0.0
CC(=O)OC/C(=N/O)N(C)C  2.6

C8H14N2O3S:

isomer                                      enthalpy above the lowest of these (kcal/mol)
C[C@@H]1CC[C@]2(C(N)=O)C[C@]12S(N)(=O)=O    0.0
C[C@@H]1CC[C@@]2(C(N)=O)C[C@@]12S(N)(=O)=O  2.0